**Effects of one substituent, calculated (gas phase, 298.15 K, ±0.5 kcal/mol)**

Bond dissociation enthalpy:

{"substituent": "propargyl", "molecule": "C#CCCC(=O)OC(C)CC(=C)C", "product": "C#CCCC(=O)O[CH]C + [CH2]C(=C)C", "bond_dissociation_enthalpy_kcal_per_mol": 76.1}
{"substituent": "fluoromethyl", "molecule": "C=C(C)CC(C)OC(=O)CCF", "product": "[CH2]C(=C)C + C[CH]OC(=O)CCF", "bond_dissociation_enthalpy_kcal_per_mol": 76.1}
{"substituent": "cyclobutyl", "molecule": "C=C(C)CC(C)OC(=O)CC1CCC1", "product": "[CH2]C(=C)C + C[CH]OC(=O)CC1CCC1", "bond_dissociation_enthalpy_kcal_per_mol": 76.5}
{"substituent": "H", "molecule": "C=C(C)CC(C)OC(C)=O", "product": "[CH2]C(=C)C + C[CH]OC(C)=O", "bond_dissociation_enthalpy_kcal_per_mol": 76.5}
{"substituent": "bromo", "molecule": "C=C(C)CC(C)OC(=O)CBr", "product": "[CH2]C(=C)C + C[CH]OC(=O)CBr", "bond_dissociation_enthalpy_kcal_per_mol": 76.6}
{"substituent": "difluoromethyl", "molecule": "C=C(C)CC(C)OC(=O)CC(F)F", "product": "[CH2]C(=C)C + C[CH]OC(=O)CC(F)F", "bond_dissociation_enthalpy_kcal_per_mol": 77.2}
{"substituent": "4-cyanophenyl", "molecule": "C=C(C)CC(C)OC(=O)Cc1ccc(C#N)cc1", "product": "[CH2]C(=C)C + C[CH]OC(=O)Cc1ccc(C#N)cc1", "bond_dissociation_enthalpy_kcal_per_mol": 77.3}
{"substituent": "4-chlorophenyl", "molecule": "C=C(C)CC(C)OC(=O)Cc1ccc(Cl)cc1", "product": "[CH2]C(=C)C + C[CH]OC(=O)Cc1ccc(Cl)cc1", "bond_dissociation_enthalpy_kcal_per_mol": 78.2}

{"substituent": "4-methylphenyl", "molecule": "Cc1ccc(C2C=C2Oc2ccccc2)cc1", "product": "Cc1ccc(C2[C]=C2Oc2ccccc2)cc1 + [H]", "bond_dissociation_enthalpy_kcal_per_mol": 108.7}
{"substituent": "4-pyridyl", "molecule": "C1=C(Oc2ccccc2)C1c1ccncc1", "product": "[C]1=C(Oc2ccccc2)C1c1ccncc1 + [H]", "bond_dissociation_enthalpy_kcal_per_mol": 109.6}
{"substituent": "trimethylsilyl", "molecule": "C[Si](C)(C)C1C=C1Oc1ccccc1", "product": "C[Si](C)(C)C1[C]=C1Oc1ccccc1 + [H]", "bond_dissociation_enthalpy_kcal_per_mol": 110.1}
{"substituent": "methyl", "molecule": "CC1C=C1Oc1ccccc1", "product": "CC1[C]=C1Oc1ccccc1 + [H]", "bond_dissociation_enthalpy_kcal_per_mol": 110.4}
{"substituent": "ethynyl", "molecule": "C#CC1C=C1Oc1ccccc1", "product": "C#CC1[C]=C1Oc1ccccc1 + [H]", "bond_dissociation_enthalpy_kcal_per_mol": 110.8}
{"substituent": "H", "molecule": "C1=C(Oc2ccccc2)C1", "product": "[C]1=C(Oc2ccccc2)C1 + [H]", "bond_dissociation_enthalpy_kcal_per_mol": 111.9}
{"substituent": "difluoromethyl", "molecule": "FC(F)C1C=C1Oc1ccccc1", "product": "FC(F)C1[C]=C1Oc1ccccc1 + [H]", "bond_dissociation_enthalpy_kcal_per_mol": 113.3}

Deprotonation enthalpy:

{"substituent": "carboxy", "molecule": "O=C(O)CC(=O)F", "product": "O=C(O)[CH-]C(=O)F", "deprotonation_enthalpy_kcal_per_mol": 324.5}
{"substituent": "4-nitrophenyl", "molecule": "O=C(F)Cc1ccc([N+](=O)[O-])cc1", "product": "O=C(F)[CH-]c1ccc([N+](=O)[O-])cc1", "deprotonation_enthalpy_kcal_per_mol": 324.9}
{"substituent": "formyl", "molecule": "O=CCC(=O)F", "product": "O=C[CH-]C(=O)F", "deprotonation_enthalpy_kcal_per_mol": 327.6}
{"substituent": "methylsulfonyl", "molecule": "CS(=O)(=O)CC(=O)F", "product": "CS(=O)(=O)[CH-]C(=O)F", "deprotonation_enthalpy_kcal_per_mol": 330.1}
{"substituent": "carbamoyl", "molecule": "NC(=O)CC(=O)F", "product": "NC(=O)[CH-]C(=O)F", "deprotonation_enthalpy_kcal_per_mol": 333.5}
{"substituent": "4-chlorophenyl", "molecule": "O=C(F)Cc1ccc(Cl)cc1", "product": "O=C(F)[CH-]c1ccc(Cl)cc1", "deprotonation_enthalpy_kcal_per_mol": 336.8}
{"substituent": "propynyl", "molecule": "CC#CCC(=O)F", "product": "CC#C[CH-]C(=O)F", "deprotonation_enthalpy_kcal_per_mol": 345.2}
{"substituent": "acetamido", "molecule": "CC(=O)NCC(=O)F", "product": "CC(=O)N[CH-]C(=O)F", "deprotonation_enthalpy_kcal_per_mol": 347.3}
{"substituent": "trimethylsilyl", "molecule": "C[Si](C)(C)CC(=O)F", "product": "C[Si](C)(C)[CH-]C(=O)F", "deprotonation_enthalpy_kcal_per_mol": 350.7}
{"substituent": "2-hydroxyethyl", "molecule": "O=C(F)CCCO", "product": "O=C(F)[CH-]CCO", "deprotonation_enthalpy_kcal_per_mol": 351.0}
{"substituent": "methoxymethyl", "molecule": "COCCC(=O)F", "product": "COC[CH-]C(=O)F", "deprotonation_enthalpy_kcal_per_mol": 354.2}
{"substituent": "benzyl", "molecule": "O=C(F)CCc1ccccc1", "product": "O=C(F)[CH-]Cc1ccccc1", "deprotonation_enthalpy_kcal_per_mol": 355.5}
{"substituent": "propargyl", "molecule": "C#CCCC(=O)F", "product": "C#CC[CH-]C(=O)F", "deprotonation_enthalpy_kcal_per_mol": 356.2}
{"substituent": "allyl", "molecule": "C=CCCC(=O)F", "product": "C=CC[CH-]C(=O)F", "deprotonation_enthalpy_kcal_per_mol": 357.7}
{"substituent": "fluoro", "molecule": "O=C(F)CF", "product": "O=C(F)[CH-]F", "deprotonation_enthalpy_kcal_per_mol": 357.7}
{"substituent": "H", "molecule": "CC(=O)F", "product": "[CH2-]C(=O)F", "deprotonation_enthalpy_kcal_per_mol": 361.7}
{"substituent": "methyl", "molecule": "CCC(=O)F", "product": "C[CH-]C(=O)F", "deprotonation_enthalpy_kcal_per_mol": 362.6}